Conformers of C[Si](CN)(CN)c1cc(NN)cc(S)c1C#C[C@@H](F)Br, computed (gas phase, atoms numbered as in the SMILES, hydrogens last, from a machine-learned potential, ±0.1 kcal/mol)

conformer: shape, energy above the lowest (kcal/mol)
- 1: C1-Si2-C3-N4 179°; Si2-C3-N4-H26 -163°; C1-Si2-C5-N6 179°; Si2-C5-N6-H30 -179°; C1-Si2-C7-C8 122°, 0.00
- 2: C1-Si2-C3-N4 55°; Si2-C3-N4-H26 54°; C1-Si2-C5-N6 -55°; Si2-C5-N6-H30 65°; C1-Si2-C7-C8 120°, 1.96
- 3: C1-Si2-C3-N4 90°; Si2-C3-N4-H26 -149°; C1-Si2-C5-N6 -43°; Si2-C5-N6-H30 75°; C1-Si2-C7-C8 117°, 4.24
- 4: C1-Si2-C3-N4 -57°; Si2-C3-N4-H26 -43°; C1-Si2-C5-N6 61°; Si2-C5-N6-H30 -71°; C1-Si2-C7-C8 -1°, 4.84